Deprotonation enthalpies of O=CC=CC=CS (calculated, isolated molecules, 298.15 K, ±1.8 kJ/mol):

| ion formed | atom | deprotonation enthalpy (kJ/mol) |
| --- | --- | --- |
| O=CC=CC=C[S-] | S | 1353.3 |